Bond strengths, calculated (isolated molecules, 298.15 K, some bonds left out, from a machine-learned potential, ±0.4 kcal/mol):

PC=Cc1ccccc1:

| bond | radicals formed | bond dissociation enthalpy (kcal/mol) |
| --- | --- | --- |
| C-C | [CH]=CP + phenyl radical, [c]1ccccc1 | 114.8 |
| C-H | PC=Cc1[c]cccc1 + hydrogen atom, [H] | 112.9 |
| C-H | PC=Cc1c[c]ccc1 + hydrogen atom, [H] | 112.7 |
| C-H | PC=Cc1cc[c]cc1 + hydrogen atom, [H] | 112.3 |
| C-H | P[C]=Cc1ccccc1 + hydrogen atom, [H] | 103.7 |
| C-H | PC=[C]c1ccccc1 + hydrogen atom, [H] | 102.0 |
| C-P | [PH2] + [CH]=Cc1ccccc1 | 81.8 |
| P-H | [PH]C=Cc1ccccc1 + hydrogen atom, [H] | 73.8 |

PC=Cc1ccco1:

| bond | radicals formed | bond dissociation enthalpy (kcal/mol) |
| --- | --- | --- |
| C-C | [CH]=CP + [c]1ccco1 | 125.2 |
| C-H | PC=Cc1cc[c]o1 + hydrogen atom, [H] | 119.8 |
| C-H | PC=Cc1c[c]co1 + hydrogen atom, [H] | 119.4 |
| C-H | P[C]=Cc1ccco1 + hydrogen atom, [H] | 104.8 |
| C-H | PC=[C]c1ccco1 + hydrogen atom, [H] | 103.5 |
| C-P | [PH2] + [CH]=Cc1ccco1 | 83.7 |
| P-H | [PH]C=Cc1ccco1 + hydrogen atom, [H] | 73.1 |

PC=Cc1cccs1:

| bond | radicals formed | bond dissociation enthalpy (kcal/mol) |
| --- | --- | --- |
| C-C | [CH]=CP + [c]1cccs1 | 121.0 |
| C-H | PC=Cc1cc[c]s1 + hydrogen atom, [H] | 117.6 |
| C-H | PC=Cc1[c]ccs1 + hydrogen atom, [H] | 115.7 |
| C-H | PC=Cc1c[c]cs1 + hydrogen atom, [H] | 115.5 |
| C-H | P[C]=Cc1cccs1 + hydrogen atom, [H] | 104.8 |
| C-H | PC=[C]c1cccs1 + hydrogen atom, [H] | 101.0 |
| C-P | [PH2] + [CH]=Cc1cccs1 | 82.6 |
| P-H | [PH]C=Cc1cccs1 + hydrogen atom, [H] | 73.1 |

PC=Cc1ccncc1:

| bond | radicals formed | bond dissociation enthalpy (kcal/mol) |
| --- | --- | --- |
| C-C | [CH]=CP + [c]1ccncc1 | 114.3 |
| C-H | PC=Cc1[c]cncc1 + hydrogen atom, [H] | 113.5 |
| C-H | PC=Cc1c[c]ncc1 + hydrogen atom, [H] | 107.4 |
| C-H | P[C]=Cc1ccncc1 + hydrogen atom, [H] | 103.9 |
| C-H | PC=[C]c1ccncc1 + hydrogen atom, [H] | 102.6 |
| C-P | [PH2] + [CH]=Cc1ccncc1 | 81.9 |
| P-H | [PH]C=Cc1ccncc1 + hydrogen atom, [H] | 74.4 |

C=CCC=CS:

| bond | radicals formed | bond dissociation enthalpy (kcal/mol) |
| --- | --- | --- |
| C-H | [CH]=CCC=CS + hydrogen atom, [H] | 111.8 |
| C-H | C=CC[C]=CS + hydrogen atom, [H] | 108.0 |
| C-H | C=[C]CC=CS + hydrogen atom, [H] | 107.7 |
| C-H | C=CCC=[C]S + hydrogen atom, [H] | 105.1 |
| C-S | [CH]=CCC=C + sulfanyl radical, [SH] | 87.0 |
| C-C | allyl radical, [CH2]C=C + [CH]=CS | 86.5 |
| C-C | vinyl radical, [CH]=C + [CH2]C=CS | 83.3 |
| S-H | C=CCC=C[S] + hydrogen atom, [H] | 79.9 |
| C-H | C=C[CH]C=CS + hydrogen atom, [H] | 73.9 |

CC#CC=CS:

| bond | radicals formed | bond dissociation enthalpy (kcal/mol) |
| --- | --- | --- |
| C-C | [C]#CC + [CH]=CS | 140.4 |
| C-C | methyl radical, [CH3] + [C]#CC=CS | 118.2 |
| C-H | CC#CC=[C]S + hydrogen atom, [H] | 108.5 |
| C-H | CC#C[C]=CS + hydrogen atom, [H] | 102.5 |
| C-S | [CH]=CC#CC + sulfanyl radical, [SH] | 91.2 |
| C-H | [CH2]C#CC=CS + hydrogen atom, [H] | 86.8 |
| S-H | CC#CC=C[S] + hydrogen atom, [H] | 80.0 |

C[Si](C)(C)C=CS:

| bond | radicals formed | bond dissociation enthalpy (kcal/mol) |
| --- | --- | --- |
| C-Si | C[Si](C)C + [CH]=CS | 103.5 |
| C-H | C[Si](C)(C)C=[C]S + hydrogen atom, [H] | 102.9 |
| C-H | C[Si](C)(C)[C]=CS + hydrogen atom, [H] | 102.7 |
| C-H | [CH2][Si](C)(C)C=CS + hydrogen atom, [H] | 101.3 |
| C-Si | methyl radical, [CH3] + C[Si](C)C=CS | 91.3 |
| C-S | [CH]=C[Si](C)(C)C + sulfanyl radical, [SH] | 84.7 |
| S-H | C[Si](C)(C)C=C[S] + hydrogen atom, [H] | 82.2 |

FC(F)C=CS:

| bond | radicals formed | bond dissociation enthalpy (kcal/mol) |
| --- | --- | --- |
| C-H | FC(F)[C]=CS + hydrogen atom, [H] | 113.1 |
| C-H | FC(F)C=[C]S + hydrogen atom, [H] | 105.4 |
| C-C | F[CH]F + [CH]=CS | 105.1 |
| C-F | fluorine atom, [F] + F[CH]C=CS | 103.9 |
| C-H | F[C](F)C=CS + hydrogen atom, [H] | 89.6 |
| C-S | [CH]=CC(F)F + sulfanyl radical, [SH] | 87.3 |
| S-H | FC(F)C=C[S] + hydrogen atom, [H] | 83.3 |